# Electron affinities of radicals (calculated, isolated molecules, 298.15 K, machine-learned potential, ±0.5 kcal/mol)

radical: anion; electron affinity (kcal/mol)
[O]C1(C=O)CCCCO1: O=CC1([O-])CCCCO1; 64.6